Calculated geometry (isolated molecules, Å, at the energy minimum)

24
C7H12O4S
O -1.5871 -2.4345 0.9874
O 0.5178 -1.3875 -0.3701
C -1.0898 -1.8797 2.1182
H 0.7374 4.5317 -1.8416
H 0.2420 -3.3921 2.7307
C 0.8596 0.8022 -2.1404
H 1.7069 3.4174 -0.0251
O -0.9967 -0.6910 2.2732
O 1.1139 3.6659 -2.0025
H -2.4890 -0.6872 0.3219
C 1.6416 1.5512 -1.0709
C 1.0910 2.9288 -0.7836
H 0.7903 1.3899 -3.0528
H 2.6723 1.6513 -1.4182
H -2.3745 -2.0470 -0.8223
H -1.4335 -3.7094 3.1639
C -0.6760 -2.9337 3.0947
H 0.0699 2.8529 -0.4009
H 1.3235 -0.1560 -2.3617
S -0.8531 0.4599 -1.6679
H 1.6574 0.9678 -0.1507
C -1.8579 -1.4983 -0.0383
H -0.4978 -2.4800 4.0628
C -0.5680 -0.9227 -0.6059

Structure: CC(=O)OCC(=O)SCCCO

24
C8H9FN2O4
O -1.2544 0.0597 3.0856
H 1.3339 0.4400 -3.2984
H -2.8793 0.3495 1.1821
O 0.7399 1.0062 2.6544
H -0.1935 1.7201 0.4598
C -0.4970 0.6116 2.3317
C 2.5383 -1.1191 -2.9847
O -0.6034 0.9065 -2.0105
C 0.1767 -1.2648 -3.2489
C -0.7948 0.9466 0.9110
H 0.4479 1.1796 4.7032
O -0.2657 -1.3139 -1.8779
F -1.1503 -1.4602 0.5319
C -2.2040 0.7391 0.4346
H 2.1310 1.0828 4.1101
C -1.1468 -0.2160 0.0062
C 1.1240 0.6987 4.0018
H 1.1009 -0.3757 4.1601
N 3.5207 -1.6295 -2.6390
C -0.6495 -0.1323 -1.3941
H -2.5934 1.4153 -0.3093
N 1.4040 -0.5565 -3.4376
H -0.5921 -0.7842 -3.8447
H 0.3066 -2.3032 -3.5274

Structure: COC(=O)[C@@H]1C[C@@]1(F)C(=O)OCNC#N

19
C5H11NO2
C 1.6709 -1.5023 2.3366
H 0.4465 1.6287 -1.2869
H -1.6102 1.9118 -2.7241
C -1.5689 1.2401 -1.8678
H 2.0309 -2.4919 2.5980
H 1.5311 0.4970 0.6667
H 2.4679 -0.7725 2.4937
H -2.2034 0.3750 -2.0960
H -1.0248 -0.7944 1.1557
N -0.5690 0.0206 0.7582
O 1.2927 -1.5493 0.9695
H 0.8210 -1.2426 2.9711
C 0.8382 -0.3262 0.5230
H -0.3629 -1.3205 -0.9599
H -1.7599 1.5062 0.0321
C -0.0814 -0.3335 -0.6138
C -0.1396 0.7745 -1.6301
H 0.2996 0.4227 -2.5655
O -2.0787 1.9568 -0.7605

Structure: CO[C@@H]1N[C@H]1CCO

22
C7H12N2S
H -3.0608 -2.1078 0.8352
H 2.4944 -0.0226 1.7054
C 1.1488 0.2009 0.0301
C -2.6620 0.7428 -0.7062
H 2.7901 -1.0732 -0.5590
H 1.2404 -1.9197 -0.3972
H 1.0199 0.8767 2.0897
H 2.8811 1.4278 -0.3096
H -4.3017 -1.1268 0.3079
C -2.4358 -0.4768 -0.1309
C -0.3459 0.2324 -0.1804
C 1.8047 1.4838 -0.4697
N -1.1281 -0.7545 0.1641
H 1.4304 2.3570 0.0658
H 0.9535 -0.8786 1.8965
S -1.1721 1.5692 -0.8866
H 1.5451 -0.8941 -1.8032
H -3.5933 1.1700 -1.0335
H 1.6306 1.6306 -1.5361
C 1.7156 -0.9997 -0.7316
C 1.4199 0.0325 1.5273
N -3.3748 -1.4701 0.1221

Structure: CC(C)(C)c1nc(N)cs1